**S4 clusters (machine-learned potential, ±0.05 eV), computed**

| isomer | shape | neighbours per atom | mean bond (Å) | relative energy (eV) |
| --- | --- | --- | --- | --- |
| A | flat | 1.5 | 1.98 | 0.0 |
| B | flat | 1.5 | 1.97 | 0.4 |
| C | long | 2.0 | 2.06 | 0.6 |
| D | long | 1.5 | 2.01 | 0.7 |
| E | flattened | 2.0 | 2.10 | 0.8 |
| F | flat | 1.5 | 1.90 | 1.1 |
| G | flattened | 1.5 | 1.96 | 2.1 |

Isomer A (Å):
S -1.396 -1.836 -0.810
S -0.717 0.642 0.905
S -2.586 0.782 0.601
S -3.060 -0.946 -0.594

Isomer B (Å):
S (-1.21, 1.51, -0.11); S (-0.06, -1.27, 1.14); S (0.49, 0.41, 0.39); S (-0.66, 3.19, -0.86)

Isomer C (Å):
S 2.714 -0.296 -0.150
S 1.320 1.295 0.168
S 2.381 1.089 -1.676
S -0.508 0.795 0.113